## Electron affinities of radicals, calculated (gas phase, 298.15 K, from a machine-learned potential, ±0.7 kcal/mol)

radical,anion,electron affinity (kcal/mol)
N#Cc1cccc(C(=O)[N]Cc2ccccc2)c1,N#Cc1cccc(C(=O)[N-]Cc2ccccc2)c1,80.5